# Electron affinities of radicals, calculated (gas phase, 298.15 K, from a machine-learned potential, ±2 kJ/mol)

| radical | anion | electron affinity (kJ/mol) |
| --- | --- | --- |
| CN(C)C1CCC(C[NH])CC1 | CN(C)C1CCC(C[NH-])CC1 | 79 |
| COC(=O)C1CC[C](C#N)CC1 | COC(=O)C1CC[C-](C#N)CC1 | 140 |
| CCC1CC[C](S(C)(=O)=O)CC1 | CCC1CC[C-](S(C)(=O)=O)CC1 | 177 |
| COC(=O)[C]1CCC(C#N)CC1 | COC(=O)[C-]1CCC(C#N)CC1 | 180 |
| CN(C)C1CCC([O])CC1 | CN(C)C1CCC([O-])CC1 | 197 |
| CCC1CCC([S])CC1 | CCC1CCC([S-])CC1 | 204 |
| [CH2]S(=O)(=O)C1CCC(CC)CC1 | [CH2-]S(=O)(=O)C1CCC(CC)CC1 | 216 |